**Calculated bond lengths and angles (gas phase, atoms numbered as in the SMILES, hydrogens last)**

**CC(=O)OCC(=O)N(C)CCc1ccccc1**

bond: length (Å)
C1-C2: 1.495
C2=O3: 1.206
C2-O4: 1.347
O4-C5: 1.418
C5-C6: 1.531
C6=O7: 1.219
C6-N8: 1.355
N8-C9: 1.454
N8-C10: 1.455
C10-C11: 1.535
C11-C12: 1.503
C12:C13: 1.395
C13:C14: 1.390
C14:C15: 1.391
C15:C16: 1.391
C16:C17: 1.391
C17:C12: 1.395

angle: value (degrees)
C1-C2-O3: 126.0
C1-C2-O4: 111.1
O3-C2-O4: 122.8
C2-O4-C5: 113.5
O4-C5-C6: 109.7
C5-C6-O7: 119.6
C5-C6-N8: 116.5
O7-C6-N8: 123.9
C6-N8-C9: 118.9
C6-N8-C10: 123.6
C9-N8-C10: 117.4
N8-C10-C11: 114.1
C10-C11-C12: 112.6
C11-C12-C13: 120.8

**FC(F)(F)[C@@H]1CCN=N1**

bond: length (Å)
F1-C2: 1.340
C2-F3: 1.335
C2-F4: 1.330
C2-C5: 1.510
C5-C6: 1.522
C6-C7: 1.526
C7-N8: 1.483
N8=N9: 1.237
N9-C5: 1.493

angle: value (degrees)
F1-C2-F3: 107.3
F1-C2-F4: 107.6
F1-C2-C5: 110.2
F3-C2-F4: 107.8
F3-C2-C5: 111.6
F4-C2-C5: 112.0
C2-C5-C6: 114.5
C2-C5-N9: 109.2
C6-C5-N9: 105.5
C5-C6-C7: 101.1
C6-C7-N8: 105.3
C7-N8-N9: 112.5
N8-N9-C5: 111.6

**CS[C@@H]1CCC[C@@]1(C)/C=N/O**

bond: length (Å)
C1-S2: 1.801
S2-C3: 1.807
C3-C4: 1.537
C4-C5: 1.547
C5-C6: 1.536
C6-C7: 1.531
C7-C8: 1.532
C7-C9: 1.497
C9=N10: 1.272
N10-O11: 1.406
C7-C3: 1.546

angle: value (degrees)
C1-S2-C3: 98.6
S2-C3-C4: 115.3
S2-C3-C7: 113.1
C4-C3-C7: 104.6
C3-C4-C5: 105.4
C4-C5-C6: 105.7
C5-C6-C7: 104.8
C6-C7-C8: 110.9
C6-C7-C9: 114.2
C6-C7-C3: 100.7
C8-C7-C9: 108.5
C8-C7-C3: 111.7
C9-C7-C3: 110.8
C7-C9-N10: 120.7

**CS[C@@H]1CCC[C@@]1(C)/C=N\O**

bond: length (Å)
C1-S2: 1.801
S2-C3: 1.802
C3-C4: 1.526
C4-C5: 1.525
C5-C6: 1.533
C6-C7: 1.563
C7-C8: 1.527
C7-C9: 1.507
C9=N10: 1.277
N10-O11: 1.408
C7-C3: 1.565

angle: value (degrees)
C1-S2-C3: 100.1
S2-C3-C4: 110.7
S2-C3-C7: 117.7
C4-C3-C7: 104.2
C3-C4-C5: 102.4
C4-C5-C6: 104.2
C5-C6-C7: 106.9
C6-C7-C8: 109.3
C6-C7-C9: 112.6
C6-C7-C3: 103.6
C8-C7-C9: 107.7
C8-C7-C3: 112.1
C9-C7-C3: 111.5
C7-C9-N10: 129.9

**CN([C@@H](O)c1nn[nH]n1)[C@H](NO)S(N)(=O)=O**

bond: length (Å)
C1-N2: 1.446
N2-C3: 1.420
C3-O4: 1.419
C3-C5: 1.505
C5:N6: 1.355
N6:N7: 1.308
N7:N8: 1.315
N8:N9: 1.325
N2-C10: 1.415
C10-N11: 1.452
N11-O12: 1.430
C10-S13: 1.825
S13-N14: 1.639
S13=O15: 1.431
S13=O16: 1.430
N9:C5: 1.323

angle: value (degrees)
C1-N2-C3: 118.4
C1-N2-C10: 120.5
C3-N2-C10: 119.1
N2-C3-O4: 109.6
N2-C3-C5: 110.3
O4-C3-C5: 111.1
C3-C5-N6: 122.4
C3-C5-N9: 125.3
N6-C5-N9: 112.2
C5-N6-N7: 106.4
N6-N7-N8: 105.5
N7-N8-N9: 114.9
N8-N9-C5: 101.0
N2-C10-N11: 109.5

**C#CCCC(=O)C(=O)CC(=C)C**

bond: length (Å)
C1#C2: 1.205
C2-C3: 1.461
C3-C4: 1.524
C4-C5: 1.502
C5=O6: 1.210
C5-C7: 1.539
C7=O8: 1.209
C7-C9: 1.509
C9-C10: 1.500
C10=C11: 1.333
C10-C12: 1.498

angle: value (degrees)
C1-C2-C3: 178.6
C2-C3-C4: 111.6
C3-C4-C5: 111.8
C4-C5-O6: 124.0
C4-C5-C7: 116.4
O6-C5-C7: 119.6
C5-C7-O8: 119.0
C5-C7-C9: 115.9
O8-C7-C9: 125.1
C7-C9-C10: 113.6
C9-C10-C11: 120.8
C9-C10-C12: 116.6
C11-C10-C12: 122.7